**Calculated bonds broken and formed (gas phase, 298.15 K, bond dissociation enthalpies in kcal/mol, machine-learned potential, ±0.5 kcal/mol)**

CCC(=N)OC + OO (hydrogen peroxide) → CCC(=N)O + COO (methyl hydroperoxide): ΔH -3.6 kcal/mol
  broken: C-O in CCC(=N)OC 97.6, O-O in OO (hydrogen peroxide) 50.1
  formed: C-O in CCC(=N)O 107.2, O-O in COO (methyl hydroperoxide) 44.1

CCC(=N)OCC#N + [H][H] (hydrogen) → C (methane) + CC(=N)OCC#N: ΔH -13.2 kcal/mol
  broken: C-C in CCC(=N)OCC#N 83.8, H-H in [H][H] (hydrogen) 104.1
  formed: C-H in C (methane) 104.7, C-H in CC(=N)OCC#N 96.4